Acidities (calculated, isolated molecules, 298.15 K, ±1.9 kJ/mol):

C=CCCS(N)(=O)=O

ion formed: atom | deprotonation enthalpy (kJ/mol)
- C=CCCS([NH-])(=O)=O: N | 1440.3
- C=CC[CH-]S(N)(=O)=O: C | 1536.7

C=CCS(N)(=O)=O

- C=CCS([NH-])(=O)=O: N | 1439.8
- C=C[CH-]S(N)(=O)=O: C | 1487.0